Distorted molecules: calculated positions (bohr), relaxed positions (bohr), forces (hartree/bohr, ±0.00018) and work on the way back, half of force times distance (hartree); atoms in the order of the SMILES, hydrogens last

CS(=O)(=O)/C=C\C(=O)OCCF

atom	x (bohr)	y (bohr)	z (bohr)	x0 (bohr)	y0 (bohr)	z0 (bohr)	Fx (hartree/bohr)	Fy (hartree/bohr)	Fz (hartree/bohr)	work (hartree)
C1	3.587	1.642	-2.041	3.543	1.597	-2.035	-0.0322	-0.0311	0.0078	0.0014
S2	0.733	3.403	-1.596	0.803	3.438	-1.614	0.0756	0.0545	0.0092	0.0035
O3	-1.327	1.981	-2.361	-1.346	1.937	-2.295	-0.0517	-0.0421	-0.0101	0.0011
O4	1.178	5.809	-2.753	1.203	5.856	-2.762	-0.0027	0.0050	-0.0011	0.0001
C5	0.660	4.063	1.695	0.681	3.979	1.680	-0.0337	-0.0641	0.0070	0.0023
C6	-0.536	2.450	3.316	-0.546	2.485	3.290	0.0138	0.0136	-0.0347	0.0006
C7	-1.822	0.015	2.516	-1.886	0.092	2.619	-0.0963	0.0438	0.0409	0.0069
O8	-4.170	-0.225	2.797	-4.121	-0.193	2.876	0.0610	0.0065	-0.0107	0.0012
O9	-0.314	-1.717	1.841	-0.251	-1.692	1.865	0.0473	-0.0254	-0.0180	0.0010
C10	-1.362	-4.054	1.006	-1.355	-4.041	1.062	-0.0308	-0.0009	0.0324	0.0008
C11	-1.739	-4.038	-1.732	-1.727	-4.035	-1.752	-0.0118	-0.0197	-0.0227	0.0001
F12	0.622	-3.996	-2.860	0.619	-3.958	-2.931	0.0035	0.0022	-0.0055	0.0002
H13	3.697	1.317	-4.070	3.706	1.296	-4.065	0.0006	0.0015	0.0002	0.0000
H14	5.192	2.642	-1.350	5.160	2.650	-1.334	0.0086	0.0078	0.0060	-0.0001
H15	3.238	-0.210	-1.068	3.294	-0.190	-1.060	0.0099	0.0168	-0.0091	0.0004
H16	1.555	5.684	2.340	1.562	5.725	2.269	0.0134	0.0293	0.0054	0.0005
H17	-0.667	3.021	5.254	-0.704	3.030	5.255	-0.0032	-0.0041	0.0084	0.0000
H18	-0.040	-5.472	1.565	-0.012	-5.495	1.613	0.0082	-0.0084	0.0031	0.0003
H19	-3.185	-4.275	2.052	-3.152	-4.323	2.017	0.0136	-0.0032	-0.0122	0.0005
H20	-2.788	-2.370	-2.338	-2.790	-2.388	-2.361	0.0002	-0.0044	-0.0019	0.0001
H21	-2.679	-5.864	-2.324	-2.674	-5.769	-2.335	0.0068	0.0223	0.0056	0.0010

Sum of the work: 0.0219 hartree. Energy above the relaxed shape: 0.0218 hartree

N#Cc1ccc(-c2cc(C3CCC3)n[nH]2)cc1

atom	x (bohr)	y (bohr)	z (bohr)	x0 (bohr)	y0 (bohr)	z0 (bohr)	Fx (hartree/bohr)	Fy (hartree/bohr)	Fz (hartree/bohr)	work (hartree)
N1	4.375	-11.434	-5.999	4.303	-11.514	-6.040	0.0181	-0.0599	-0.0358	0.0025
C2	3.813	-9.704	-4.885	3.804	-9.697	-4.925	-0.0184	0.0625	0.0320	-0.0003
C3	3.160	-7.418	-3.569	3.186	-7.450	-3.544	0.0203	-0.0302	0.0289	0.0011
C4	3.770	-7.289	-0.932	3.761	-7.284	-0.976	0.0022	-0.0192	-0.0339	0.0007
C5	3.206	-5.157	0.314	3.148	-5.114	0.355	-0.0139	0.0359	0.0468	0.0021
C6	1.981	-3.079	-0.800	1.972	-3.076	-0.848	-0.0099	-0.0055	-0.0331	0.0008
C7	1.344	-0.808	0.625	1.323	-0.783	0.540	-0.0363	-0.0022	-0.0451	0.0023
C8	-0.569	1.027	0.202	-0.558	0.988	0.179	0.0005	-0.0321	-0.0320	0.0010
C9	-0.205	2.800	2.110	-0.257	2.754	2.158	-0.0304	0.0051	-0.0014	0.0006
C10	-1.834	5.040	2.736	-1.796	5.030	2.705	0.0343	-0.0189	-0.0123	0.0009
C11	-2.310	6.891	0.606	-2.354	6.939	0.557	0.0070	0.0266	-0.0235	0.0011
C12	-4.942	7.250	1.700	-5.009	7.322	1.701	-0.0286	0.0357	0.0020	0.0022
C13	-4.655	4.733	3.056	-4.693	4.749	3.038	-0.0150	-0.0225	-0.0296	0.0004
N14	1.651	2.138	3.571	1.689	2.131	3.630	0.0409	-0.0118	0.0301	0.0017
N15	2.587	-0.097	2.633	2.595	-0.023	2.632	0.0205	0.0296	0.0426	0.0012
C16	1.334	-3.286	-3.398	1.405	-3.268	-3.423	0.0159	-0.0019	0.0046	0.0005
C17	2.015	-5.462	-4.785	1.995	-5.434	-4.763	-0.0170	0.0276	0.0140	0.0007
H18	4.666	-8.833	0.072	4.662	-8.856	-0.037	-0.0018	-0.0011	-0.0067	0.0004
H19	3.472	-5.028	2.393	3.538	-5.032	2.360	0.0034	-0.0044	-0.0168	0.0004
H20	-2.011	0.925	-1.345	-1.986	0.965	-1.271	0.0177	0.0032	0.0210	0.0011
H21	-0.995	6.013	4.285	-0.985	5.999	4.331	0.0049	0.0060	0.0159	0.0003
H22	-2.399	5.946	-1.224	-2.460	5.969	-1.259	-0.0010	-0.0033	0.0010	0.0000
H23	-1.099	8.602	0.309	-1.109	8.564	0.381	-0.0076	-0.0162	0.0086	0.0007
H24	-6.555	7.551	0.394	-6.591	7.551	0.411	0.0099	-0.0049	0.0069	-0.0001
H25	-5.009	8.865	3.078	-5.016	8.868	3.056	0.0032	-0.0152	-0.0111	0.0001
H26	-5.371	4.573	4.912	-5.415	4.534	4.949	-0.0083	-0.0041	0.0197	0.0006
H27	-5.408	3.144	1.831	-5.406	3.211	1.868	0.0093	0.0164	0.0155	0.0008
H28	4.234	-0.815	3.374	4.175	-0.777	3.359	-0.0187	0.0083	-0.0075	0.0008
H29	0.538	-1.717	-4.460	0.521	-1.692	-4.375	-0.0016	-0.0020	0.0080	0.0003
H30	1.525	-5.577	-6.739	1.560	-5.575	-6.754	0.0002	-0.0017	-0.0087	0.0001

Sum of the work: 0.0249 hartree. Energy above the relaxed shape: 0.0247 hartree